**Bonds broken and formed (computed, isolated molecules, 298.15 K, bond dissociation enthalpies in kcal/mol, ±0.6 kcal/mol)**

CC(C)CC=CCC1CC1 + hydrogen bromide (Br) → CC(Br)CC=CCC1CC1 + methane (C)
Broken: C-C in CC(C)CC=CCC1CC1 88.9, Br-H in hydrogen bromide (Br) 87.2
Formed: C-Br in CC(Br)CC=CCC1CC1 71.7, C-H in methane (C) 104.7
ΔH = 176.1 - 176.4 = -0.3 kcal/mol

CC(C)CC=CCCc1ccccc1 + hydrogen chloride (Cl) → CC(C)CC=CCCl + toluene (Cc1ccccc1)
Broken: C-C in CC(C)CC=CCCc1ccccc1 63.9, Cl-H in hydrogen chloride (Cl) 103.0
Formed: C-Cl in CC(C)CC=CCCl 69.9, C-H in toluene (Cc1ccccc1) 89.5
ΔH = 166.9 - 159.4 = 7.5 kcal/mol